# Vibrations (computed, isolated molecules, harmonic)

## CC(=O)OCOC(=O)Cc1ccc(N)cc1, C11H13NO4

Harmonic vibrations (cm^-1): 24, 40, 48, 63, 78, 87, 112, 131, 188, 213, 263, 282, 346, 358, 377, 405, 417, 442, 465, 519, 536, 602, 631, 642, 651, 710, 716, 742, 820, 829, 833, 846, 858, 873, 950, 967, 973, 1010, 1034, 1051, 1072, 1084, 1099, 1141, 1150, 1190, 1201, 1221, 1244, 1283, 1306, 1319, 1336, 1342, 1360, 1407, 1448, 1472, 1478, 1480, 1485, 1499, 1558, 1634, 1657, 1674, 1815, 1819, 3059, 3079, 3125, 3139, 3146, 3170, 3173, 3180, 3187, 3194, 3199, 3566, 3668
Zero-point energy: 145.5 kcal/mol
Entropy at 298.15 K (vibrations below 60 cm^-1 counted as 60): 528.1 J/(mol K)
Rotational constants (GHz): 0.732, 0.456, 0.337

## CC(=O)NCSSCS, C4H9NOS3

Harmonic vibrations (cm^-1): 46, 56, 63, 96, 127, 129, 173, 208, 263, 303, 345, 366, 475, 531, 542, 593, 641, 683, 710, 742, 793, 846, 980, 991, 1023, 1057, 1137, 1169, 1226, 1253, 1269, 1325, 1405, 1438, 1470, 1480, 1496, 1541, 1742, 2686, 3057, 3082, 3089, 3138, 3155, 3160, 3165, 3631
Zero-point energy: 84.2 kcal/mol
Entropy at 298.15 K (vibrations below 60 cm^-1 counted as 60): 458.0 J/(mol K)
Rotational constants (GHz): 1.128, 0.868, 0.578